Conformers, computed (gas phase, atoms numbered as in the SMILES, hydrogens last, ±0.1 kcal/mol)

O=c1cc(-c2cccs2)cc[nH]1

conformer: shape, ΔE (kcal/mol)
- 1: C3-C4-C5-C6 -159°, 0.00
- 2: C3-C4-C5-C6 -179°, 0.08

O=c1cc(CO)cc[nH]1

- 1: C3-C4-C5-O6 -131°; C4-C5-O6-H13 62°, 0.00
- 2: C3-C4-C5-O6 0°; C4-C5-O6-H13 178°, 0.78

O=c1cc(Cc2ccccc2)cc[nH]1

- 1: C3-C4-C5-C6 -121°; C4-C5-C6-C7 -119°, 0.00
- 2: C3-C4-C5-C6 123°; C4-C5-C6-C7 -55°, 0.01
- 3: C3-C4-C5-C6 -117°; C4-C5-C6-C7 -112°, 0.03
- 4: C3-C4-C5-C6 0°; C4-C5-C6-C7 -89°, 0.38
- 5: C3-C4-C5-C6 -86°; C4-C5-C6-C7 140°, 1.66

C#CCc1cc(=O)c2ccccc2o1

- 1: C2-C3-C4-C5 0°, 0.00
- 2: C2-C3-C4-C5 -116°, 0.87

CCc1cc(=O)c2ccccc2o1

- 1: C1-C2-C3-C4 -111°, 0.00
- 2: C1-C2-C3-C4 -1°, 0.02

COCc1cc(=O)c2ccccc2o1

- 1: C1-O2-C3-C4 180°; O2-C3-C4-C5 0°, 0.00
- 2: C1-O2-C3-C4 81°; O2-C3-C4-C5 12°, 0.05
- 3: C1-O2-C3-C4 69°; O2-C3-C4-C5 -118°, 0.34
- 4: C1-O2-C3-C4 -178°; O2-C3-C4-C5 -112°, 0.98
- 5: C1-O2-C3-C4 -78°; O2-C3-C4-C5 -98°, 1.43